Effects of one substituent, computed (gas phase, 298.15 K, ±0.5 kcal/mol)

**Addition of hydrogen cyanide to the carbonyl group with C#N**

{"substituent": "4-methylphenyl", "molecule": "Cc1ccc(CC(=O)c2ccco2)cc1", "product": "Cc1ccc(CC(O)(C#N)c2ccco2)cc1", "reaction_enthalpy_kcal_per_mol": -8.2}
{"substituent": "trifluoromethoxy", "molecule": "O=C(COC(F)(F)F)c1ccco1", "product": "N#CC(O)(COC(F)(F)F)c1ccco1", "reaction_enthalpy_kcal_per_mol": -8.1}
{"substituent": "benzyl", "molecule": "O=C(CCc1ccccc1)c1ccco1", "product": "N#CC(O)(CCc1ccccc1)c1ccco1", "reaction_enthalpy_kcal_per_mol": -7.2}
{"substituent": "H", "molecule": "2-acetylfuran, CC(=O)c1ccco1", "product": "CC(O)(C#N)c1ccco1", "reaction_enthalpy_kcal_per_mol": -6.4}
{"substituent": "cyclobutyl", "molecule": "O=C(CC1CCC1)c1ccco1", "product": "N#CC(O)(CC1CCC1)c1ccco1", "reaction_enthalpy_kcal_per_mol": -6.3}
{"substituent": "chloromethyl", "molecule": "O=C(CCCl)c1ccco1", "product": "N#CC(O)(CCCl)c1ccco1", "reaction_enthalpy_kcal_per_mol": -6.1}

**Bond dissociation enthalpy**

{"substituent": "dimethylphosphino", "molecule": "COP(C)(=O)OCP(C)C", "product": "CO[P](=O)OCP(C)C + [CH3]", "bond_dissociation_enthalpy_kcal_per_mol": 92.9}
{"substituent": "silyl", "molecule": "COP(C)(=O)OC[SiH3]", "product": "CO[P](=O)OC[SiH3] + [CH3]", "bond_dissociation_enthalpy_kcal_per_mol": 93.5}
{"substituent": "vinyl", "molecule": "C=CCOP(C)(=O)OC", "product": "C=CCO[P](=O)OC + [CH3]", "bond_dissociation_enthalpy_kcal_per_mol": 93.7}
{"substituent": "isopropyl", "molecule": "COP(C)(=O)OCC(C)C", "product": "CO[P](=O)OCC(C)C + [CH3]", "bond_dissociation_enthalpy_kcal_per_mol": 94.0}
{"substituent": "4-aminophenyl", "molecule": "COP(C)(=O)OCc1ccc(N)cc1", "product": "CO[P](=O)OCc1ccc(N)cc1 + [CH3]", "bond_dissociation_enthalpy_kcal_per_mol": 95.0}
{"substituent": "methoxy", "molecule": "COCOP(C)(=O)OC", "product": "COCO[P](=O)OC + [CH3]", "bond_dissociation_enthalpy_kcal_per_mol": 95.0}
{"substituent": "4-fluorophenyl", "molecule": "COP(C)(=O)OCc1ccc(F)cc1", "product": "CO[P](=O)OCc1ccc(F)cc1 + [CH3]", "bond_dissociation_enthalpy_kcal_per_mol": 95.1}
{"substituent": "difluoromethyl", "molecule": "COP(C)(=O)OCC(F)F", "product": "CO[P](=O)OCC(F)F + [CH3]", "bond_dissociation_enthalpy_kcal_per_mol": 95.2}
{"substituent": "carboxymethyl", "molecule": "COP(C)(=O)OCCC(=O)O", "product": "CO[P](=O)OCCC(=O)O + [CH3]", "bond_dissociation_enthalpy_kcal_per_mol": 95.3}
{"substituent": "methoxymethyl", "molecule": "COCCOP(C)(=O)OC", "product": "COCCO[P](=O)OC + [CH3]", "bond_dissociation_enthalpy_kcal_per_mol": 95.5}
{"substituent": "acetoxy", "molecule": "COP(C)(=O)OCOC(C)=O", "product": "CO[P](=O)OCOC(C)=O + [CH3]", "bond_dissociation_enthalpy_kcal_per_mol": 95.6}
{"substituent": "fluoro", "molecule": "COP(C)(=O)OCF", "product": "CO[P](=O)OCF + [CH3]", "bond_dissociation_enthalpy_kcal_per_mol": 95.7}

**Deprotonation enthalpy**

{"substituent": "hydroxy", "molecule": "C#CC(O)C(=O)OCO", "product": "C#CC([O-])C(=O)OCO", "deprotonation_enthalpy_kcal_per_mol": 343.2}
{"substituent": "nitro", "molecule": "C#CC(O)C(=O)OC[N+](=O)[O-]", "product": "C#CC([O-])C(=O)OC[N+](=O)[O-]", "deprotonation_enthalpy_kcal_per_mol": 347.0}
{"substituent": "hydroxymethyl", "molecule": "C#CC(O)C(=O)OCCO", "product": "C#CC([O-])C(=O)OCCO", "deprotonation_enthalpy_kcal_per_mol": 348.9}
{"substituent": "chloro", "molecule": "C#CC(O)C(=O)OCCl", "product": "C#CC([O-])C(=O)OCCl", "deprotonation_enthalpy_kcal_per_mol": 352.5}
{"substituent": "aminomethyl", "molecule": "C#CC(O)C(=O)OCCN", "product": "C#CC([O-])C(=O)OCCN", "deprotonation_enthalpy_kcal_per_mol": 355.0}
{"substituent": "amino", "molecule": "C#CC(O)C(=O)OCN", "product": "C#CC([O-])C(=O)OCN", "deprotonation_enthalpy_kcal_per_mol": 355.2}
{"substituent": "phenyl", "molecule": "C#CC(O)C(=O)OCc1ccccc1", "product": "C#CC([O-])C(=O)OCc1ccccc1", "deprotonation_enthalpy_kcal_per_mol": 357.1}
{"substituent": "benzyl", "molecule": "C#CC(O)C(=O)OCCc1ccccc1", "product": "C#CC([O-])C(=O)OCCc1ccccc1", "deprotonation_enthalpy_kcal_per_mol": 357.6}
{"substituent": "acetoxy", "molecule": "C#CC(O)C(=O)OCOC(C)=O", "product": "C#CC([O-])C(=O)OCOC(C)=O", "deprotonation_enthalpy_kcal_per_mol": 358.8}
{"substituent": "mercapto", "molecule": "C#CC(O)C(=O)OCS", "product": "C#CC([O-])C(=O)OCS", "deprotonation_enthalpy_kcal_per_mol": 359.5}
{"substituent": "methoxycarbonyl", "molecule": "C#CC(O)C(=O)OCC(=O)OC", "product": "C#CC([O-])C(=O)OCC(=O)OC", "deprotonation_enthalpy_kcal_per_mol": 360.1}
{"substituent": "H", "molecule": "C#CC(O)C(=O)OC", "product": "C#CC([O-])C(=O)OC", "deprotonation_enthalpy_kcal_per_mol": 362.9}